**Computed acidities (gas phase, 298.15 K, ±0.02 eV)**

N#CC1(N)CC1[N+](=O)[O-]:

ion formed: atom | deprotonation enthalpy (eV)
N#CC1(N)C[C-]1[N+](=O)[O-]: C | 15.161

CC(C)C1CCCC1S:

CC(C)C1CCCC1[S-]: S | 15.190